Enthalpies of isomers of C18H30N4O, calculated (gas phase, 298.15 K, from a machine-learned potential, ±0.3 kcal/mol)

isomer,relative enthalpy (kcal/mol)
C[C@@]1(C#N)[C@@H]2CNCC[C@]23CCN([C@H](O)[C@@H]2CCCCN2)C[C@@H]13,32.0
C[C@@]1(C#N)[C@H]2CNCC[C@@]23CCN([C@@H](O)[C@H]2CCCCN2)C[C@H]13,31.4
C[C@@]1(C#N)[C@H]2CNCC[C@@]23CCN([C@H](O)[C@H]2CCCCN2)C[C@H]13,29.1
C[C@@]1(C#N)[C@H]2CN([C@@H](O)[C@@H]3CCCCN3)CC[C@@]23CCNC[C@@H]13,0.0